Calculated positions (Å) and forces (eV/Å, ±0.009), distorted molecules. Atoms in the order of the SMILES, hydrogens last

C=CCCCC(F)(F)F

Energy above the relaxed shape: 2.740 eV

{"atoms": ["C", "C", "C", "C", "C", "C", "F", "F", "F", "H", "H", "H", "H", "H", "H", "H", "H", "H"],
 "positions": [[0.031, -1.022, 2.578], [0.949, -0.542, 1.67], [0.833, 0.77, 0.996], [0.585, 0.715, -0.537], [-0.71, 0.099, -0.871], [-0.866, -0.203, -2.274], [0.002, -0.875, -2.951], [-0.955, 0.92, -3.058], [-2.047, -0.714, -2.585], [-0.86, -0.363, 2.94], [0.014, -1.85, 3.109], [1.675, -1.176, 1.395], [1.698, 1.495, 1.063], [-0.097, 1.4, 1.424], [1.468, -0.009, -0.985], [0.54, 1.592, -0.837], [-1.526, 0.641, -0.449], [-0.691, -1.032, -0.32]],
 "forces": [[-0.963, 6.318, -2.307], [-4.039, 0.921, 2.592], [-1.719, 2.874, -0.193], [2.838, -9.444, 2.898], [0.863, -4.896, 2.709], [-2.586, 2.344, -3.775], [2.213, -2.008, 0.628], [0.683, 1.871, 0.729], [-1.428, -1.784, 1.045], [1.715, -0.804, -1.021], [0.696, -4.224, 1.811], [2.838, -2.053, -1.037], [-0.547, -1.17, 0.535], [1.956, -1.472, -0.568], [-1.979, 2.295, 0.671], [0.652, 8.053, -3.198], [-0.766, 0.287, -0.143], [-0.425, 2.892, -1.374]]}

NC(=O)C(O)(O)CBr

Energy above the relaxed shape: 4.146 eV

{"atoms": ["N", "C", "O", "C", "O", "O", "C", "Br", "H", "H", "H", "H", "H", "H"],
 "positions": [[-1.499, 1.294, -0.255], [-0.983, 0.252, -0.098], [-1.887, -0.911, -0.672], [0.19, -0.355, 0.362], [0.399, 0.526, 1.427], [0.179, -1.676, 0.784], [1.237, -0.157, -0.733], [3.016, -0.461, -0.027], [-0.989, 1.911, 0.352], [-2.426, 1.548, -0.547], [1.295, 0.374, 1.751], [-0.637, -2.062, 0.432], [1.087, -0.875, -1.531], [1.226, 0.86, -1.112]],
 "forces": [[-1.473, 10.576, 1.057], [-6.445, -17.616, -5.595], [3.942, 4.47, 2.395], [3.079, 0.347, 1.431], [1.5, 0.267, 1.302], [-0.249, 0.663, -0.181], [0.365, -0.168, -0.165], [-0.04, 0.036, 0.02], [-0.243, 1.864, -0.019], [-0.064, -0.78, -0.235], [0.045, 0.092, 0.234], [-0.384, 0.204, -0.259], [-0.074, 0.017, 0.04], [0.04, 0.028, -0.026]]}

O=C(O)[C@@H](CO)OP(=O)(O)O

Energy above the relaxed shape: 1.566 eV

{"atoms": ["O", "C", "O", "C", "C", "O", "O", "P", "O", "O", "O", "H", "H", "H", "H", "H", "H", "H"],
 "positions": [[0.979, -1.464, -1.478], [1.064, -0.258, -1.488], [1.505, 0.431, -2.539], [0.643, 0.657, -0.358], [-0.745, 1.239, -0.661], [-1.149, 2.14, 0.326], [0.738, -0.048, 0.871], [-0.442, -0.882, 1.533], [-1.627, -0.102, 1.88], [0.37, -1.646, 2.526], [-0.694, -2.08, 0.57], [1.703, -0.205, -3.24], [1.353, 1.479, -0.285], [-0.668, 1.777, -1.605], [-1.464, 0.424, -0.787], [-1.485, 1.602, 1.06], [0.036, -1.077, 3.586], [-0.041, -2.116, -0.157]],
 "forces": [[0.044, 0.057, -0.035], [-0.036, -0.088, 0.051], [0.021, 0.033, -0.055], [0.013, 0.064, 0.129], [0.063, 0.005, -0.034], [-0.022, -0.001, 0.029], [-0.059, 0.528, -0.491], [-1.109, 0.674, -3.515], [0.203, -0.105, 0.525], [-0.141, 1.511, 9.103], [-0.602, -0.028, -1.2], [-0.004, 0.004, 0.014], [-0.01, 0.009, -0.035], [-0.019, 0.008, -0.001], [-0.012, -0.017, -0.003], [0.012, 0.036, -0.018], [1.808, -2.697, -4.506], [-0.151, 0.009, 0.04]]}

N#CCCCCO

Energy above the relaxed shape: 4.367 eV

{"atoms": ["N", "C", "C", "C", "C", "C", "O", "H", "H", "H", "H", "H", "H", "H", "H", "H"],
 "positions": [[0.553, 2.731, -1.643], [0.23, 1.613, -1.636], [-0.393, 0.22, -1.538], [0.624, -0.483, -0.758], [0.907, -0.361, 0.542], [-0.435, -0.053, 1.536], [-1.136, -1.09, 1.445], [-1.475, 0.219, -1.124], [-0.447, -0.108, -2.528], [1.543, -0.798, -1.439], [0.245, -1.769, -0.686], [1.324, 0.697, 0.505], [1.335, -0.983, 1.166], [-0.082, 0.418, 2.443], [-0.838, 0.979, 1.099], [-1.827, -0.959, 2.055]],
 "forces": [[0.194, -0.754, -0.044], [-1.876, 0.41, 0.075], [-0.704, 3.123, 1.295], [-0.34, -10.954, -6.799], [-2.636, 9.462, 5.59], [6.062, 8.131, -4.206], [-3.587, -5.067, 0.122], [2.021, 0.347, -0.372], [-0.006, -0.884, -1.412], [-1.49, 1.372, 1.317], [0.214, 2.884, -0.982], [0.694, -0.836, 1.472], [3.103, -3.442, 1.783], [0.335, -1.219, 1.151], [-0.223, -1.891, 0.092], [-1.762, -0.681, 0.919]]}